Computed reaction energies (isolated molecules, 298.15 K, from a machine-learned potential, ±0.8 kcal/mol)

reaction: type; reaction enthalpy (kcal/mol)
- COC(C)(O)C1(NO)OCCc2nc(CO)nnc21 = CC(=O)C1(NO)OCCc2nc(CO)nnc21 + CO: reverse of the addition of methanol to the carbonyl group; 12.8
- CC(O)C1(NO)OCCc2nc(CO)nnc21 = CC(=O)C1(NO)OCCc2nc(CO)nnc21 + [H][H]: reverse of the hydrogenation of the C=O bond; 18.5
- CN=C(C)C1(NO)OCCc2nc(CO)nnc21 + O = CC(=O)C1(NO)OCCc2nc(CO)nnc21 + CN: reverse of the imine formation with methylamine; 2.4
- CC1(NO)OCCc2nc(CO)nnc21 + CC=O = CC(=O)C1(NO)OCCc2nc(CO)nnc21 + C: reverse of the exchange of groups with methane; -4.0
- CC(=O)C1(NO)OCC(Cl)c2nc(CO)nnc21 + Cl = CC(=O)C1(NO)OCCc2nc(CO)nnc21 + ClCl: reverse of the chlorination of a saturated carbon; 26.2
- CC + O=CC1(NO)OCCc2nc(CO)nnc21 = CC(=O)C1(NO)OCCc2nc(CO)nnc21 + C: reverse of the exchange of groups with methane; -10.5
- CC(=NO)C1(NO)OCCc2nc(CO)nnc21 + O = CC(=O)C1(NO)OCCc2nc(CO)nnc21 + NO: reverse of the oxime formation; 11.7
- CC(=O)C1(NO)OCCc2nc(C(O)Cl)nnc21 + Cl = CC(=O)C1(NO)OCCc2nc(CO)nnc21 + ClCl: reverse of the chlorination of a saturated carbon; 31.2
- OB(O)C(Cl)N=Cc1ccccc1 + Cl = OB(O)CN=Cc1ccccc1 + ClCl: reverse of the chlorination of a saturated carbon; 29.9
- OB(O)CN=Cc1ccc(Cl)cc1 + Cl = OB(O)CN=Cc1ccccc1 + ClCl: reverse of the chlorination of the aromatic ring; 29.3
- C=NCB(O)O + Cc1ccccc1 = OB(O)CN=Cc1ccccc1 + C: reverse of the exchange of groups with methane; -10.4
- O=[N+]([O-])c1ccccc1C=NCB(O)O + O = OB(O)CN=Cc1ccccc1 + O[N+](=O)[O-]: reverse of the nitration of the aromatic ring with nitric acid; 26.1
- OB(O)CN=Cc1cccc(Cl)c1 + Cl = OB(O)CN=Cc1ccccc1 + ClCl: reverse of the chlorination of the aromatic ring; 29.2
- OB(O)CNCc1ccccc1 = OB(O)CN=Cc1ccccc1 + [H][H]: reverse of the hydrogenation of the C=N bond; 16.2
- O=[N+]([O-])c1cccc(C=NCB(O)O)c1 + O = OB(O)CN=Cc1ccccc1 + O[N+](=O)[O-]: reverse of the nitration of the aromatic ring with nitric acid; 29.9
- Fc1ccc(C2CC=CCC2)o1 = C=Cc1ccc(F)o1 + C=CC=C: reverse of the Diels-Alder reaction with 1,3-butadiene; 36.5
- C=Cc1cc(Cl)c(F)o1 + Cl = C=Cc1ccc(F)o1 + ClCl: reverse of the chlorination of the aromatic ring; 24.0
- CC(Br)c1ccc(F)o1 = C=Cc1ccc(F)o1 + Br: reverse of the addition of hydrogen bromide to the C=C bond; 14.5
- C=Cc1oc(F)cc1[N+](=O)[O-] + O = C=Cc1ccc(F)o1 + O[N+](=O)[O-]: reverse of the nitration of the aromatic ring with nitric acid; 26.5
- Fc1ccc(C(Br)CBr)o1 = C=Cc1ccc(F)o1 + BrBr: reverse of the addition of bromine to the C=C bond; 24.4
- C=C + Cc1ccc(F)o1 = C=Cc1ccc(F)o1 + C: reverse of the exchange of groups with methane; -7.6
- C=Cc1cc([N+](=O)[O-])c(F)o1 + O = C=Cc1ccc(F)o1 + O[N+](=O)[O-]: reverse of the nitration of the aromatic ring with nitric acid; 24.1
- Fc1ccc(CCCl)o1 = C=Cc1ccc(F)o1 + Cl: reverse of the addition of hydrogen chloride to the C=C bond; 11.3